Geometry, calculated (isolated molecules, Å, at the energy minimum):

28
C9H16O2Si
C 2.5190 0.5710 -2.0655
H 0.3641 1.1804 3.3584
H 0.5684 -1.1933 -1.4994
H 1.3916 -0.1813 2.9069
C -2.4195 0.4239 1.7753
C 0.3581 0.1314 3.0600
H -1.5249 -0.2559 -2.9434
O -0.7663 -0.8547 -3.0092
C 0.1052 0.9485 0.1488
H -1.0212 -2.5520 1.7858
C 0.1666 -0.3644 -2.0868
H -1.1931 -2.0922 0.0948
H -0.0992 1.9883 0.4079
H 0.4137 -2.2518 0.8103
C 3.5122 0.7707 -1.4120
H 4.3910 0.9553 -0.8455
C 1.3222 0.3055 -2.8583
H -0.0466 -0.4486 3.8908
C -0.5236 0.6295 -1.1541
C -0.6077 -1.9182 0.9995
H -2.9308 -0.2236 2.4890
H 0.9562 1.2270 -3.3134
Si -0.6607 -0.1268 1.5200
H 1.1807 0.7768 0.1225
H 1.5738 -0.3754 -3.6708
H -2.4591 1.4442 2.1585
O -1.5988 1.0845 -1.5053
H -2.9715 0.4013 0.8352

Structure: C#CC[C@H](O)C(=O)C[Si](C)(C)C

22
C9H11NO
H 2.6754 -0.1252 -2.1730
H -4.5049 1.5968 0.3375
H 1.0615 -2.1254 1.1977
C -2.8366 0.3217 0.6334
H 2.6121 -1.8180 -1.6782
H 4.1491 -0.9503 -1.6527
C 2.8050 -0.4131 -0.0373
N 0.7858 0.8848 -0.2724
C 1.3337 -0.2419 0.1975
C -0.7863 -1.0542 0.9731
H -1.4155 -1.7918 1.4507
H -3.2627 1.7324 -0.9274
O -3.5263 -0.5403 1.1405
H 3.2951 0.5409 0.1521
C -3.4381 1.6125 0.1415
H 3.2061 -1.1454 0.6635
C 3.0796 -0.8550 -1.4739
C -0.5300 1.0485 -0.1221
C -1.3668 0.1170 0.4869
C 0.5756 -1.2332 0.8286
H -2.9822 2.4636 0.6468
H -0.9297 1.9757 -0.5126

Structure: CCc1ccc(C(C)=O)cn1